## Bond lengths and angles of C=Cc1cccc2cc(C#N)[nH]c12 (calculated, gas phase, atoms numbered as in the SMILES, hydrogens last)

bond: length (Å)
C1=C2: 1.338
C2-C3: 1.465
C3:C4: 1.389
C4:C5: 1.406
C5:C6: 1.380
C6:C7: 1.403
C7:C8: 1.427
C8:C9: 1.371
C9-C10: 1.420
C10#N11: 1.159
C9:N12: 1.380
N12:C13: 1.371
C13:C3: 1.406
C13:C7: 1.412

angle: value (degrees)
C1-C2-C3: 126.5
C2-C3-C4: 120.2
C2-C3-C13: 124.1
C4-C3-C13: 115.7
C3-C4-C5: 122.6
C4-C5-C6: 121.0
C5-C6-C7: 118.4
C6-C7-C8: 133.1
C6-C7-C13: 119.7
C8-C7-C13: 107.2
C7-C8-C9: 106.5
C8-C9-C10: 129.4
C8-C9-N12: 109.8
C10-C9-N12: 120.8